# Computed proton affinities (isolated molecules, 298.15 K, ±0.5 kcal/mol)

## CC(=O)OC1CC(C#N)C(=O)O1

{"ion_formed": "CC(=[OH+])OC1CC(C#N)C(=O)O1", "atom": "O", "proton_affinity_kcal_per_mol": 190.9}
{"ion_formed": "CC(=O)OC1CC(C#N)C(=[OH+])O1", "atom": "O", "proton_affinity_kcal_per_mol": 189.7}
{"ion_formed": "CC(=O)OC1CC(C#[NH+])C(=O)O1", "atom": "N", "proton_affinity_kcal_per_mol": 187.2}
{"ion_formed": "CC(=O)[OH+]C1CC(C#N)C(=O)O1", "atom": "O", "proton_affinity_kcal_per_mol": 174.4}

## NC(=O)C=CB(O)O

{"ion_formed": "NC(=[OH+])C=CB(O)O", "atom": "O", "proton_affinity_kcal_per_mol": 214.6}